Isomers (calculated, gas phase, 298.15 K)

C9H8O2 (±0.2 kcal/mol)

isomer                        enthalpy above the lowest of these (kcal/mol)
C#C[C@@H]1C(=O)OC[C@H]1C#CC   0.0
C#C[C@@H]1C(=O)OC[C@@H]1C#CC  0.7

C12H13NS (±0.6 kcal/mol)

isomer                     enthalpy above the lowest of these (kcal/mol)
CC(C)c1ccc2ccc(S)nc2c1     0.0
CSc1ccc2c(C3CC3)c[nH]c2c1  28.5

C13H20O3 (±0.7 kcal/mol)

isomer                                       enthalpy above the lowest of these (kcal/mol)
COC(=O)[C@@H]1C[C@H]2OC[C@@H]3CCCC[C@@]32C1  0.0
CC(C)(C)C[C@@H](O)[C@H](O)Oc1ccccc1          7.5
COC(CCCO)(OC)c1ccc(C)cc1                     24.7
COCCC(OC)(OC)c1ccc(C)cc1                     35.0

C8H9NO2S (±0.2 kcal/mol)

isomer                  enthalpy above the lowest of these (kcal/mol)
C/N=C(\Cc1cccs1)C(=O)O  0.0
C/N=C(/Cc1cccs1)C(=O)O  5.0